**Computed tautomeric equilibria (isolated molecules, 298.15 K, machine-learned potential, ±1.5 kJ/mol)**

| tautomer A | tautomer B | ΔH (A to B) (kJ/mol) | ΔG (A to B) (kJ/mol) | B at equilibrium (%) |
| --- | --- | --- | --- | --- |
| CC=C1C=CC(=S)S1 | C=Cc1ccc(S)s1 | 4.1 | 2.6 | 26 |
| C=CC1=CCC(=S)S1 | C=Cc1ccc(S)s1 | -35.9 | -38.0 | >99 |